One bond to hydrogen stretched or pressed, calculated positions (Å) and forces (eV/Å, ±0.009). Atoms in the order of the SMILES, hydrogens last

molecule,bond,relaxed length (Å),length (Å),"force on H, away from its neighbour (eV/Å)",energy above the relaxed shape (eV)
C[S@](=O)CC(Br)Br,C4–H11,1.092,1.310,-3.895,0.523

C[S@](=O)CC(Br)Br

atom x y z Fx Fy Fz
C1 0.335 0.448 -2.065 0.009 0.056 -0.025
S2 0.790 0.814 -0.367 -0.034 -0.279 -0.031
O3 2.040 0.071 -0.082 0.004 0.070 -0.005
C4 -0.534 -0.192 0.372 0.200 -2.989 -1.542
C5 -0.264 -0.358 1.846 0.021 -0.234 -0.105
Br6 -0.410 1.328 2.779 -0.012 0.018 -0.027
Br7 -1.484 -1.661 2.590 -0.003 0.011 0.025
H8 1.060 0.955 -2.697 0.003 0.015 -0.006
H9 0.386 -0.627 -2.223 0.003 -0.001 0.029
H10 -0.664 0.833 -2.265 0.002 -0.007 0.008
H11 -0.487 -1.366 -0.207 -0.151 3.471 1.762
H12 -1.498 0.284 0.193 -0.028 -0.144 -0.082
H13 0.740 -0.725 2.029 -0.014 0.012 0.001